Calculated bond dissociation enthalpy by substituent (gas phase, 298.15 K, ±0.02 eV)

substituent: molecule; product; bond dissociation enthalpy (eV)
4-chlorophenyl: CS(=O)(=O)C(CO)Cc1ccc(Cl)cc1; CS(=O)(=O)C([CH]c1ccc(Cl)cc1)CO + [H]; 3.932
dimethylphosphino: CP(C)CC(CO)S(C)(=O)=O; CP(C)[CH]C(CO)S(C)(=O)=O + [H]; 4.072
hydroxy: CS(=O)(=O)C(CO)CO; CS(=O)(=O)C([CH]O)CO + [H]; 4.075
bromo: CS(=O)(=O)C(CO)CBr; CS(=O)(=O)C([CH]Br)CO + [H]; 4.209
allyl: C=CCCC(CO)S(C)(=O)=O; C=CC[CH]C(CO)S(C)(=O)=O + [H]; 4.261
propargyl: C#CCCC(CO)S(C)(=O)=O; C#CC[CH]C(CO)S(C)(=O)=O + [H]; 4.292
methoxymethyl: COCCC(CO)S(C)(=O)=O; COC[CH]C(CO)S(C)(=O)=O + [H]; 4.343
H: CC(CO)S(C)(=O)=O; [CH2]C(CO)S(C)(=O)=O + [H]; 4.392

cyclopropyl: CCC(N)C(=O)NCC1CC1; CC[CH]N + O=[C]NCC1CC1; 3.595
amino: CCC(N)C(=O)NCN; CC[CH]N + NCN[C]=O; 3.601
methoxycarbonyl: CCC(N)C(=O)NCC(=O)OC; CC[CH]N + COC(=O)CN[C]=O; 3.608
acetoxy: CCC(N)C(=O)NCOC(C)=O; CC[CH]N + CC(=O)OCN[C]=O; 3.614
ethynyl: C#CCNC(=O)C(N)CC; C#CCN[C]=O + CC[CH]N; 3.616
benzyl: CCC(N)C(=O)NCCc1ccccc1; CC[CH]N + O=[C]NCCc1ccccc1; 3.631
fluoro: CCC(N)C(=O)NCF; CC[CH]N + O=[C]NCF; 3.641
mercapto: CCC(N)C(=O)NCS; CC[CH]N + O=[C]NCS; 3.659
chloro: CCC(N)C(=O)NCCl; CC[CH]N + O=[C]NCCl; 3.679
cyano: CCC(N)C(=O)NCC#N; CC[CH]N + N#CCN[C]=O; 3.699
methylsulfonyl: CCC(N)C(=O)NCS(C)(=O)=O; CC[CH]N + CS(=O)(=O)CN[C]=O; 3.709
nitro: CCC(N)C(=O)NC[N+](=O)[O-]; CC[CH]N + O=[C]NC[N+](=O)[O-]; 3.766

acetamido: COC(=O)N1CCC(NC(C)=O)CC1; COC(=O)N1[CH]CC(NC(C)=O)CC1 + [H]; 4.026
carbamoyl: COC(=O)N1CCC(C(N)=O)CC1; COC(=O)N1[CH]CC(C(N)=O)CC1 + [H]; 4.038
aminomethyl: COC(=O)N1CCC(CN)CC1; COC(=O)N1[CH]CC(CN)CC1 + [H]; 4.041
H: COC(=O)N1CCCCC1; COC(=O)N1[CH]CCCC1 + [H]; 4.047
acetyl: COC(=O)N1CCC(C(C)=O)CC1; COC(=O)N1[CH]CC(C(C)=O)CC1 + [H]; 4.048
ethynyl: C#CC1CCN(C(=O)OC)CC1; C#CC1C[CH]N(C(=O)OC)CC1 + [H]; 4.048
methoxycarbonyl: COC(=O)C1CCN(C(=O)OC)CC1; COC(=O)C1C[CH]N(C(=O)OC)CC1 + [H]; 4.051
formyl: COC(=O)N1CCC(C=O)CC1; COC(=O)N1[CH]CC(C=O)CC1 + [H]; 4.055
tert-butyl: COC(=O)N1CCC(C(C)(C)C)CC1; COC(=O)N1[CH]CC(C(C)(C)C)CC1 + [H]; 4.056
methylsulfonyl: COC(=O)N1CCC(S(C)(=O)=O)CC1; COC(=O)N1[CH]CC(S(C)(=O)=O)CC1 + [H]; 4.057
carboxy: COC(=O)N1CCC(C(=O)O)CC1; COC(=O)N1[CH]CC(C(=O)O)CC1 + [H]; 4.064
acetoxy: COC(=O)N1CCC(OC(C)=O)CC1; COC(=O)N1[CH]CC(OC(C)=O)CC1 + [H]; 4.171